Calculated conformers (isolated molecules, atoms numbered as in the SMILES, hydrogens last, machine-learned potential, ±0.1 kcal/mol)

**C=CCCC(=O)/C=C\CCl**

conformer	shape	energy above the lowest (kcal/mol)
1	C1-C2-C3-C4 -118°; C2-C3-C4-C5 -71°; C3-C4-C5-O6 -6°; C4-C5-C7-C8 162°; C7-C8-C9-Cl10 -150°	0.00
2	C1-C2-C3-C4 115°; C2-C3-C4-C5 70°; C3-C4-C5-O6 8°; C4-C5-C7-C8 163°; C7-C8-C9-Cl10 -140°	0.01
3	C1-C2-C3-C4 -117°; C2-C3-C4-C5 -178°; C3-C4-C5-O6 0°; C4-C5-C7-C8 -162°; C7-C8-C9-Cl10 145°	0.06
4	C1-C2-C3-C4 117°; C2-C3-C4-C5 177°; C3-C4-C5-O6 -4°; C4-C5-C7-C8 -162°; C7-C8-C9-Cl10 142°	0.08
5	C1-C2-C3-C4 -114°; C2-C3-C4-C5 58°; C3-C4-C5-O6 -115°; C4-C5-C7-C8 -144°; C7-C8-C9-Cl10 134°	0.11

**O=C1OC[C@H](Cc2ccccc2)[C@H]1CCO**

conformer	shape	energy above the lowest (kcal/mol)
1	C4-C5-C6-C7 177°; C5-C6-C7-C8 -70°; C5-C13-C14-C15 46°; C13-C14-C15-O16 46°; C14-C15-O16-H32 52°	0.00
2	C4-C5-C6-C7 62°; C5-C6-C7-C8 -105°; C5-C13-C14-C15 46°; C13-C14-C15-O16 47°; C14-C15-O16-H32 49°	0.60
3	C4-C5-C6-C7 63°; C5-C6-C7-C8 -102°; C5-C13-C14-C15 -152°; C13-C14-C15-O16 -49°; C14-C15-O16-H32 -26°; hydrogen bond O16-H···O1 1.97 Å	0.87
4	C4-C5-C6-C7 -178°; C5-C6-C7-C8 106°; C5-C13-C14-C15 180°; C13-C14-C15-O16 -77°; C14-C15-O16-H32 71°; hydrogen bond O16-H···O1 1.99 Å	1.14
5	C4-C5-C6-C7 67°; C5-C6-C7-C8 -105°; C5-C13-C14-C15 -178°; C13-C14-C15-O16 -77°; C14-C15-O16-H32 69°; hydrogen bond O16-H···O1 1.98 Å	1.28

**O=C(O)c1cc(O)ccc1/N=N/c1ncno1**

conformer	shape	energy above the lowest (kcal/mol)
1	O1-C2-O3-H18 -180°; O1-C2-C4-C5 0°; C5-C6-O7-H20 0°; C9-C10-N11-N12 0°; N11-N12-C13-N14 0°; hydrogen bond O3-H···N11 1.78 Å	0.00
2	O1-C2-O3-H18 -3°; O1-C2-C4-C5 -39°; C5-C6-O7-H20 1°; C9-C10-N11-N12 -16°; N11-N12-C13-N14 -180°	4.30
3	O1-C2-O3-H18 -4°; O1-C2-C4-C5 -43°; C5-C6-O7-H20 1°; C9-C10-N11-N12 -13°; N11-N12-C13-N14 -1°	4.74

**O=C(O)CC=C=CCC(=O)O**

conformer	shape	energy above the lowest (kcal/mol)
1	O1-C2-O3-H12 1°; O1-C2-C4-C5 25°; C2-C4-C5-C6 -110°; C6-C7-C8-C9 1°; C7-C8-C9-O10 98°; hydrogen bond O11-H···O1 2.17 Å	0.00
2	O1-C2-O3-H12 -1°; O1-C2-C4-C5 -11°; C2-C4-C5-C6 -130°; C6-C7-C8-C9 -129°; C7-C8-C9-O10 -8°	0.12
3	O1-C2-O3-H12 0°; O1-C2-C4-C5 7°; C2-C4-C5-C6 127°; C6-C7-C8-C9 126°; C7-C8-C9-O10 8°	0.13
4	O1-C2-O3-H12 1°; O1-C2-C4-C5 14°; C2-C4-C5-C6 133°; C6-C7-C8-C9 -127°; C7-C8-C9-O10 -9°	0.27
5	O1-C2-O3-H12 -1°; O1-C2-C4-C5 121°; C2-C4-C5-C6 -116°; C6-C7-C8-C9 -130°; C7-C8-C9-O10 -8°	0.65

**NCc1c(OCc2ncc(C(=O)O)nn2)cccc1C(F)F**

conformer	shape	energy above the lowest (kcal/mol)
1	H23-N1-C2-C3 62°; N1-C2-C3-C4 -73°; C3-C4-O5-C6 160°; C4-O5-C6-C7 -154°; O5-C6-C7-N8 -146°; hydrogen bond O13-H···N14 2.04 Å	0.00
2	H23-N1-C2-C3 63°; N1-C2-C3-C4 -102°; C3-C4-O5-C6 -171°; C4-O5-C6-C7 172°; O5-C6-C7-N8 -59°; hydrogen bond O13-H···N14 2.04 Å	0.45
3	H23-N1-C2-C3 53°; N1-C2-C3-C4 -77°; C3-C4-O5-C6 160°; C4-O5-C6-C7 -63°; O5-C6-C7-N8 149°	0.90
4	H23-N1-C2-C3 -57°; N1-C2-C3-C4 76°; C3-C4-O5-C6 170°; C4-O5-C6-C7 -66°; O5-C6-C7-N8 -44°	1.31

**CS(=O)(=O)C(=S)COC(F)(F)F**

conformer	shape	energy above the lowest (kcal/mol)
1	C1-S2-C5-S6 0°; S2-C5-C7-O8 178°; C5-C7-O8-C9 102°; C7-O8-C9-F10 65°	0.00
2	C1-S2-C5-S6 -4°; S2-C5-C7-O8 175°; C5-C7-O8-C9 177°; C7-O8-C9-F10 179°	0.19
3	C1-S2-C5-S6 -11°; S2-C5-C7-O8 44°; C5-C7-O8-C9 87°; C7-O8-C9-F10 -173°	1.91